Calculated geometry (isolated molecules, Å, at the energy minimum)

C[S@](=O)[C@@H]1[C@H]2[C@H](CO)[C@H]21, C6H10O2S

19
C6H10O2S
O -2.076 1.694 -0.663
H 1.645 -0.592 -2.238
H -0.778 -0.714 -1.056
C -0.118 -0.491 -0.237
O 3.495 -0.600 -1.281
C -2.941 0.325 1.424
H -2.651 0.053 2.438
H -2.941 -0.544 0.770
H 1.778 -1.009 0.807
H -0.093 0.188 1.915
C -0.338 0.458 0.889
C 2.139 -1.009 -1.354
H 0.798 1.544 -0.807
C 1.365 -0.625 -0.124
H -3.918 0.799 1.431
H 3.509 0.347 -1.131
S -1.776 1.531 0.779
H 2.166 -2.091 -1.462
C 0.736 0.735 -0.100

Rotational constants (GHz): 4.325, 0.625, 0.602

C[C@H]1CC[C@H]2CS[C@H]2C1, C8H14S

23
C8H14S
H 2.623 0.747 -0.181
C -0.738 0.601 -0.975
H -1.269 0.765 -1.915
H 1.141 0.538 -1.991
H 0.388 1.854 1.574
H -0.291 -1.467 -1.301
C 0.713 1.046 -1.122
H -2.348 -2.382 -0.227
H 1.924 -1.458 0.435
C 1.299 -0.637 0.783
H -0.709 -0.402 1.516
C -0.173 -1.033 0.803
H -0.270 -2.060 1.162
H -2.764 -1.221 -1.491
S 1.854 0.076 2.390
C 1.568 0.717 0.093
H -1.248 1.206 -0.217
C -2.282 -1.334 -0.520
C 1.414 1.546 1.377
H 0.770 2.118 -1.329
H -2.848 -0.748 0.207
H 2.085 2.392 1.492
C -0.836 -0.865 -0.563

Rotational constants (GHz): 2.513, 1.032, 0.829